**Electron affinities of radicals, computed (isolated molecules, 298.15 K, from a machine-learned potential, ±2 kJ/mol)**

radical: anion | electron affinity (kJ/mol)
- [NH]c1cccc2ccc([N+](=O)[O-])cc12: [NH-]c1cccc2ccc([N+](=O)[O-])cc12 | 235
- [O]Cc1cccc2ccc(C(=O)O)cc12: O=C(O)c1ccc2cccc(C[O-])c2c1 | 249
- [O]C(=O)c1ccc2cccc(C3CC3)c2c1: O=C([O-])c1ccc2cccc(C3CC3)c2c1 | 353
- [O]C(=O)c1ccc2ccccc2c1: O=C([O-])c1ccc2ccccc2c1 | 356
- [O]C(=O)c1ccc2cccc(C(=O)O)c2c1: O=C([O-])c1ccc2cccc(C(=O)O)c2c1 | 361
- [O]C(=O)c1ccc2cccc(F)c2c1: O=C([O-])c1ccc2cccc(F)c2c1 | 363
- [O]C(=O)c1ccc2cccc(Cl)c2c1: O=C([O-])c1ccc2cccc(Cl)c2c1 | 364
- [O]C(=O)c1ccc2cccc(Br)c2c1: O=C([O-])c1ccc2cccc(Br)c2c1 | 365
- [O]C(=O)c1ccc2cccc(CO)c2c1: O=C([O-])c1ccc2cccc(CO)c2c1 | 366
- [O]C(=O)c1cccc2ccc(Cl)cc12: O=C([O-])c1cccc2ccc(Cl)cc12 | 368
- [O]C(=O)c1cccc2ccc(Br)cc12: O=C([O-])c1cccc2ccc(Br)cc12 | 370
- [O]C(=O)c1ccc2cccc(C(F)(F)F)c2c1: O=C([O-])c1ccc2cccc(C(F)(F)F)c2c1 | 371
- [O]C(=O)c1ccc2cccc([N+](=O)[O-])c2c1: O=C([O-])c1ccc2cccc([N+](=O)[O-])c2c1 | 378
- [O]C(=O)c1cccc2ccc(C(=O)O)cc12: O=C(O)c1ccc2cccc(C(=O)[O-])c2c1 | 379